Computed conformers (gas phase, atoms numbered as in the SMILES, hydrogens last, ±0.1 kcal/mol)

**COC/C=C\C=N/CF**

{"conformer": "1", "shape": "C1-O2-C3-C4 -179°; O2-C3-C4-C5 -149°; C4-C5-C6-N7 -178°; C6-N7-C8-F9 1°", "energy_above_the_lowest_kcal_per_mol": 0.00}
{"conformer": "2", "shape": "C1-O2-C3-C4 71°; O2-C3-C4-C5 -134°; C4-C5-C6-N7 -176°; C6-N7-C8-F9 -1°", "energy_above_the_lowest_kcal_per_mol": 0.03}
{"conformer": "3", "shape": "C1-O2-C3-C4 179°; O2-C3-C4-C5 148°; C4-C5-C6-N7 175°; C6-N7-C8-F9 -179°", "energy_above_the_lowest_kcal_per_mol": 0.42}
{"conformer": "4", "shape": "C1-O2-C3-C4 -73°; O2-C3-C4-C5 122°; C4-C5-C6-N7 178°; C6-N7-C8-F9 180°", "energy_above_the_lowest_kcal_per_mol": 0.56}

**COC/C=C\C=N\CF**

{"conformer": "1", "shape": "C1-O2-C3-C4 -72°; O2-C3-C4-C5 124°; C4-C5-C6-N7 179°; C6-N7-C8-F9 0°", "energy_above_the_lowest_kcal_per_mol": 0.00}
{"conformer": "2", "shape": "C1-O2-C3-C4 -73°; O2-C3-C4-C5 120°; C4-C5-C6-N7 180°; C6-N7-C8-F9 0°", "energy_above_the_lowest_kcal_per_mol": 0.01}
{"conformer": "3", "shape": "C1-O2-C3-C4 -179°; O2-C3-C4-C5 -138°; C4-C5-C6-N7 -179°; C6-N7-C8-F9 -1°", "energy_above_the_lowest_kcal_per_mol": 0.10}
{"conformer": "4", "shape": "C1-O2-C3-C4 71°; O2-C3-C4-C5 108°; C4-C5-C6-N7 180°; C6-N7-C8-F9 2°", "energy_above_the_lowest_kcal_per_mol": 1.68}

**COC/C=C/C=N/COC**

{"conformer": "1", "shape": "C1-O2-C3-C4 69°; O2-C3-C4-C5 -125°; C4-C5-C6-N7 -180°; C6-N7-C8-O9 0°; N7-C8-O9-C10 -180°", "energy_above_the_lowest_kcal_per_mol": 0.00}
{"conformer": "2", "shape": "C1-O2-C3-C4 179°; O2-C3-C4-C5 0°; C4-C5-C6-N7 180°; C6-N7-C8-O9 0°; N7-C8-O9-C10 180°", "energy_above_the_lowest_kcal_per_mol": 0.04}
{"conformer": "3", "shape": "C1-O2-C3-C4 70°; O2-C3-C4-C5 -126°; C4-C5-C6-N7 179°; C6-N7-C8-O9 -129°; N7-C8-O9-C10 -68°", "energy_above_the_lowest_kcal_per_mol": 0.80}
{"conformer": "4", "shape": "C1-O2-C3-C4 -176°; O2-C3-C4-C5 -129°; C4-C5-C6-N7 -180°; C6-N7-C8-O9 131°; N7-C8-O9-C10 68°", "energy_above_the_lowest_kcal_per_mol": 0.95}
{"conformer": "5", "shape": "C1-O2-C3-C4 -81°; O2-C3-C4-C5 -9°; C4-C5-C6-N7 -179°; C6-N7-C8-O9 -127°; N7-C8-O9-C10 -68°", "energy_above_the_lowest_kcal_per_mol": 1.14}

**COC/C=C\C=N/COC**

{"conformer": "1", "shape": "C1-O2-C3-C4 -180°; O2-C3-C4-C5 149°; C4-C5-C6-N7 176°; C6-N7-C8-O9 172°; N7-C8-O9-C10 65°", "energy_above_the_lowest_kcal_per_mol": 0.00}
{"conformer": "2", "shape": "C1-O2-C3-C4 74°; O2-C3-C4-C5 -122°; C4-C5-C6-N7 -178°; C6-N7-C8-O9 -173°; N7-C8-O9-C10 -66°", "energy_above_the_lowest_kcal_per_mol": 0.03}
{"conformer": "3", "shape": "C1-O2-C3-C4 73°; O2-C3-C4-C5 -122°; C4-C5-C6-N7 -175°; C6-N7-C8-O9 -64°; N7-C8-O9-C10 -68°", "energy_above_the_lowest_kcal_per_mol": 1.08}
{"conformer": "4", "shape": "C1-O2-C3-C4 -73°; O2-C3-C4-C5 122°; C4-C5-C6-N7 179°; C6-N7-C8-O9 -60°; N7-C8-O9-C10 -69°", "energy_above_the_lowest_kcal_per_mol": 1.10}
{"conformer": "5", "shape": "C1-O2-C3-C4 177°; O2-C3-C4-C5 143°; C4-C5-C6-N7 178°; C6-N7-C8-O9 -59°; N7-C8-O9-C10 -69°", "energy_above_the_lowest_kcal_per_mol": 1.13}

**COC/C=C\C=N\COC**

{"conformer": "1", "shape": "C1-O2-C3-C4 -72°; O2-C3-C4-C5 126°; C4-C5-C6-N7 178°; C6-N7-C8-O9 -132°; N7-C8-O9-C10 -69°", "energy_above_the_lowest_kcal_per_mol": 0.00}
{"conformer": "2", "shape": "C1-O2-C3-C4 71°; O2-C3-C4-C5 -128°; C4-C5-C6-N7 -179°; C6-N7-C8-O9 -129°; N7-C8-O9-C10 -68°", "energy_above_the_lowest_kcal_per_mol": 0.03}
{"conformer": "3", "shape": "C1-O2-C3-C4 -178°; O2-C3-C4-C5 -138°; C4-C5-C6-N7 -179°; C6-N7-C8-O9 -129°; N7-C8-O9-C10 -69°", "energy_above_the_lowest_kcal_per_mol": 0.10}
{"conformer": "4", "shape": "C1-O2-C3-C4 179°; O2-C3-C4-C5 177°; C4-C5-C6-N7 2°; C6-N7-C8-O9 -135°; N7-C8-O9-C10 66°", "energy_above_the_lowest_kcal_per_mol": 0.26}
{"conformer": "5", "shape": "C1-O2-C3-C4 -72°; O2-C3-C4-C5 -25°; C4-C5-C6-N7 178°; C6-N7-C8-O9 -127°; N7-C8-O9-C10 -68°", "energy_above_the_lowest_kcal_per_mol": 0.54}

**COC/C=C/C=N/P(C)C**

{"conformer": "1", "shape": "C1-O2-C3-C4 -180°; O2-C3-C4-C5 0°; C4-C5-C6-N7 180°; C6-N7-P8-C9 -131°", "energy_above_the_lowest_kcal_per_mol": 0.00}
{"conformer": "2", "shape": "C1-O2-C3-C4 71°; O2-C3-C4-C5 -125°; C4-C5-C6-N7 -179°; C6-N7-P8-C9 130°", "energy_above_the_lowest_kcal_per_mol": 0.29}
{"conformer": "3", "shape": "C1-O2-C3-C4 178°; O2-C3-C4-C5 129°; C4-C5-C6-N7 179°; C6-N7-P8-C9 119°", "energy_above_the_lowest_kcal_per_mol": 0.50}
{"conformer": "4", "shape": "C1-O2-C3-C4 -81°; O2-C3-C4-C5 -8°; C4-C5-C6-N7 -180°; C6-N7-P8-C9 -137°", "energy_above_the_lowest_kcal_per_mol": 0.57}
{"conformer": "5", "shape": "C1-O2-C3-C4 179°; O2-C3-C4-C5 -1°; C4-C5-C6-N7 -1°; C6-N7-P8-C9 -129°", "energy_above_the_lowest_kcal_per_mol": 2.00}